## Conformers (computed, gas phase, atoms numbered as in the SMILES, hydrogens last, ±0.4 kJ/mol)

### NS(=O)(=O)[C@H](CO)c1c(C#Cn2cnnn2)cccc1/C=N/O

conformer	shape	energy above the lowest (kJ/mol)
1	H24-N1-S2-O3 -19°; N1-S2-C5-C6 -165°; S2-C5-C6-O7 80°; C5-C6-O7-H29 -64°; S2-C5-C8-C9 -99°; hydrogen bond O7-H···O4 2.08 Å	0.0
2	H24-N1-S2-O3 170°; N1-S2-C5-C6 -76°; S2-C5-C6-O7 68°; C5-C6-O7-H29 -173°; S2-C5-C8-C9 -94°; hydrogen bond N1-H···O7 2.28 Å	3.4
3	H24-N1-S2-O3 -140°; N1-S2-C5-C6 75°; S2-C5-C6-O7 79°; C5-C6-O7-H29 -66°; S2-C5-C8-C9 -89°; hydrogen bond O7-H···O3 2.11 Å	6.2
4	H24-N1-S2-O3 37°; N1-S2-C5-C6 -72°; S2-C5-C6-O7 66°; C5-C6-O7-H29 -176°; S2-C5-C8-C9 82°; hydrogen bond N1-H···O7 2.17 Å	7.6
5	H24-N1-S2-O3 -32°; N1-S2-C5-C6 -39°; S2-C5-C6-O7 -29°; C5-C6-O7-H29 -97°; S2-C5-C8-C9 -95°; hydrogen bond N1-H···O7 2.24 Å	13.4

### NS(=O)(=O)[C@H](CO)c1c(C#Cn2cnnn2)cccc1/C=N\O

conformer	shape	energy above the lowest (kJ/mol)
1	H24-N1-S2-O3 100°; N1-S2-C5-C6 -79°; S2-C5-C6-O7 61°; C5-C6-O7-H29 69°; S2-C5-C8-C9 72°	0.0
2	H24-N1-S2-O3 10°; N1-S2-C5-C6 -44°; S2-C5-C6-O7 86°; C5-C6-O7-H29 -66°; S2-C5-C8-C9 -94°	0.0
3	H24-N1-S2-O3 -8°; N1-S2-C5-C6 74°; S2-C5-C6-O7 176°; C5-C6-O7-H29 79°; S2-C5-C8-C9 -89°; hydrogen bond O7-H···O23 2.07 Å	0.4

### NS(=O)(=O)[C@H](COC(=O)N[C@H]1CCCCN1)c1ccsn1

conformer	shape	energy above the lowest (kJ/mol)
1	H22-N1-S2-O3 -25°; N1-S2-C5-C6 -74°; S2-C5-C6-O7 57°; C5-C6-O7-C8 74°; C6-O7-C8-O9 -2°; N10 on C11 equatorial	0.0
2	H22-N1-S2-O3 109°; N1-S2-C5-C6 -78°; S2-C5-C6-O7 62°; C5-C6-O7-C8 -178°; C6-O7-C8-O9 2°; N10 on C11 equatorial	8.7
3	H22-N1-S2-O3 128°; N1-S2-C5-C6 -63°; S2-C5-C6-O7 165°; C5-C6-O7-C8 -179°; C6-O7-C8-O9 3°; N10 on C11 equatorial	9.4
4	H22-N1-S2-O3 3°; N1-S2-C5-C6 -62°; S2-C5-C6-O7 176°; C5-C6-O7-C8 -75°; C6-O7-C8-O9 -1°; N10 on C11 equatorial	12.5
5	H22-N1-S2-O3 -135°; N1-S2-C5-C6 63°; S2-C5-C6-O7 -177°; C5-C6-O7-C8 -76°; C6-O7-C8-O9 -2°; N10 on C11 equatorial	15.2

### NS(=O)(=O)/C(CS(=O)(=O)c1cnnc(O)c1)=N/O

conformer	shape	energy above the lowest (kJ/mol)
1	H19-N1-S2-O3 171°; N1-S2-C5-C6 -111°; S2-C5-C6-S7 83°; C5-C6-S7-O8 109°; C6-S7-C10-C11 -105°; hydrogen bond N1-H···O9 2.14 Å	0.0
2	H19-N1-S2-O3 -22°; N1-S2-C5-C6 -92°; S2-C5-C6-S7 85°; C5-C6-S7-O8 -56°; C6-S7-C10-C11 87°; hydrogen bond N1-H···O8 2.30 Å	0.2
3	H19-N1-S2-O3 -19°; N1-S2-C5-C6 -14°; S2-C5-C6-S7 -75°; C5-C6-S7-O8 59°; C6-S7-C10-C11 -88°; hydrogen bond N1-H···O8 2.27 Å	4.2
4	H19-N1-S2-O3 -178°; N1-S2-C5-C6 -151°; S2-C5-C6-S7 -82°; C5-C6-S7-O8 -161°; C6-S7-C10-C11 -88°	6.0
5	H19-N1-S2-O3 -113°; N1-S2-C5-C6 12°; S2-C5-C6-S7 75°; C5-C6-S7-O8 -57°; C6-S7-C10-C11 -82°; hydrogen bond N1-H···O8 2.26 Å	7.3